## Isomers (computed, isolated molecules, 298.15 K)

### C9H13ClF3N (±1 kJ/mol)

| isomer | ΔH relative to the lowest isomer listed (kJ/mol) |
| --- | --- |
| CC/C=C(\Cl)[C@H]1CCCN1C(F)(F)F | 0.0 |
| CC/C=C(/Cl)[C@H]1CCCN1C(F)(F)F | 10.5 |

### C6H3BrN6O5S (±1.2 kJ/mol)

| isomer | ΔH relative to the lowest isomer listed (kJ/mol) |
| --- | --- |
| O=[N+]([O-])c1c(/C=N/O)noc1S[C@H](Br)c1nnon1 | 0.0 |
| O=[N+]([O-])c1c(/C=N\O)noc1S[C@H](Br)c1nnon1 | 3.3 |

### C16H20N6OS (±4 kJ/mol)

| isomer | ΔH relative to the lowest isomer listed (kJ/mol) |
| --- | --- |
| NC[C@H]1CN[C@H](C(=O)Nc2cnnc(CSc3ccncc3)c2)C1 | 0.0 |
| c1nc2c(S[C@H]3CCNCNC3)c(NCc3ccon3)ccc2[nH]1 | 94.0 |
| Cc1c(/C=N/[C@]2(S)CN[C@H](NN)C2)noc1/C=C/c1cccnc1 | 230.6 |

### C13H22O3Si (±3 kJ/mol)

| isomer | ΔH relative to the lowest isomer listed (kJ/mol) |
| --- | --- |
| COc1ccc(C[C@H](O)[C@@H](O)[Si](C)(C)C)cc1 | 0.0 |
| COc1ccc(C[C@](O)(OC)[Si](C)(C)C)cc1 | 27.9 |
| COc1ccc(COCOC[Si](C)(C)C)cc1 | 76.1 |

### C6H11Cl (±0.7 kJ/mol)

| isomer | ΔH relative to the lowest isomer listed (kJ/mol) |
| --- | --- |
| C[C@H]1CC[C@H](Cl)C1 | 0.0 |
| C[C@H]1CC[C@@H](Cl)C1 | 0.9 |

### C10H18ClN (±0.9 kJ/mol)

| isomer | ΔH relative to the lowest isomer listed (kJ/mol) |
| --- | --- |
| C=C[C@H](CCl)C[C@@H](C=C)N(C)C | 0.0 |
| C=C[C@H](CCl)C[C@H](C=C)N(C)C | 4.7 |

### C12H12N6 (±3 kJ/mol)

| isomer | ΔH relative to the lowest isomer listed (kJ/mol) |
| --- | --- |
| c1ncc(CCCn2ncc3nccnc32)cn1 | 0.0 |
| c1ccc2cc(NCNc3nnn[nH]3)ccc2c1 | 17.1 |
| CC(C)c1ccc(/N=C/c2nn[nH]c2C#N)nc1 | 74.4 |
| NNc1cc(Nc2ccccc2)cc2nn[nH]c12 | 89.7 |

### C7H13NO4 (±0.9 kJ/mol)

| isomer | ΔH relative to the lowest isomer listed (kJ/mol) |
| --- | --- |
| COCCC(=O)O/N=C/CCO | 0.0 |
| COCCC(=O)O/N=C\CCO | 7.6 |